**Conformers, computed (isolated molecules, atoms numbered as in the SMILES, hydrogens last, ±0.4 kJ/mol)**

OCC[C@@H]1CO[C@H](C#C[C@H](Sc2nnsn2)C(O)(F)F)C1:

conformer	shape	energy above the lowest (kJ/mol)
1	H22-O1-C2-C3 -180°; O1-C2-C3-C4 62°; C2-C3-C4-C5 -73°; C9-C10-S11-C12 154°; C10-S11-C12-N13 -22°	0.0
2	H22-O1-C2-C3 65°; O1-C2-C3-C4 61°; C2-C3-C4-C5 -172°; C9-C10-S11-C12 70°; C10-S11-C12-N13 18°	3.6
3	H22-O1-C2-C3 179°; O1-C2-C3-C4 61°; C2-C3-C4-C5 -74°; C9-C10-S11-C12 69°; C10-S11-C12-N13 18°	4.4
4	H22-O1-C2-C3 -68°; O1-C2-C3-C4 -59°; C2-C3-C4-C5 -63°; C9-C10-S11-C12 147°; C10-S11-C12-N13 175°	4.7
5	H22-O1-C2-C3 -70°; O1-C2-C3-C4 64°; C2-C3-C4-C5 177°; C9-C10-S11-C12 153°; C10-S11-C12-N13 -23°	7.0

OCC[C@@H]1CO[C@@H]2C[C@H](C#Cc3nccc4ncccc34)[C@H]2CO1:

conformer	shape	energy above the lowest (kJ/mol)
1	H25-O1-C2-C3 50°; O1-C2-C3-C4 -77°; C2-C3-C4-C5 174°; hydrogen bond O1-H···O24 1.99 Å	0.0
2	H25-O1-C2-C3 49°; O1-C2-C3-C4 -77°; C2-C3-C4-C5 175°; hydrogen bond O1-H···O24 1.98 Å	0.4
3	H25-O1-C2-C3 -41°; O1-C2-C3-C4 70°; C2-C3-C4-C5 60°; hydrogen bond O1-H···O24 1.97 Å	4.6
4	H25-O1-C2-C3 -42°; O1-C2-C3-C4 70°; C2-C3-C4-C5 60°; hydrogen bond O1-H···O24 1.97 Å	4.7
5	H25-O1-C2-C3 -79°; O1-C2-C3-C4 51°; C2-C3-C4-C5 168°	5.9

OCC[C@@H]1CO[C@H]2C[C@@H](C#Cc3nccc4ncccc34)[C@H]2CO1:

conformer	shape	energy above the lowest (kJ/mol)
1	H25-O1-C2-C3 48°; O1-C2-C3-C4 -75°; C2-C3-C4-C5 179°; hydrogen bond O1-H···O24 1.98 Å	0.0
2	H25-O1-C2-C3 -36°; O1-C2-C3-C4 67°; C2-C3-C4-C5 61°; hydrogen bond O1-H···O24 1.94 Å	4.1
3	H25-O1-C2-C3 -76°; O1-C2-C3-C4 51°; C2-C3-C4-C5 170°	6.1
4	H25-O1-C2-C3 -180°; O1-C2-C3-C4 -72°; C2-C3-C4-C5 66°	10.0
5	H25-O1-C2-C3 70°; O1-C2-C3-C4 177°; C2-C3-C4-C5 -175°	10.6

OCC[C@@H]1COC[C@@]1(S)[C@@H](O)c1cc(O)nc2c1C[C@@H]2O:

conformer	shape	energy above the lowest (kJ/mol)
1	H22-O1-C2-C3 -165°; O1-C2-C3-C4 69°; C2-C3-C4-C5 -163°; C7-C8-S9-H32 52°; C7-C8-C10-O11 53°; hydrogen bond O11-H···O6 1.94 Å	0.0
2	H22-O1-C2-C3 -179°; O1-C2-C3-C4 62°; C2-C3-C4-C5 -74°; C7-C8-S9-H32 61°; C7-C8-C10-O11 175°	4.5
3	H22-O1-C2-C3 177°; O1-C2-C3-C4 65°; C2-C3-C4-C5 -70°; C7-C8-S9-H32 55°; C7-C8-C10-O11 178°	5.1
4	H22-O1-C2-C3 67°; O1-C2-C3-C4 59°; C2-C3-C4-C5 -149°; C7-C8-S9-H32 -29°; C7-C8-C10-O11 -171°	15.4
5	H22-O1-C2-C3 -63°; O1-C2-C3-C4 -66°; C2-C3-C4-C5 -71°; C7-C8-S9-H32 -170°; C7-C8-C10-O11 50°	15.9